Calculated reaction enthalpies from bond strengths (gas phase, 298.15 K, bond dissociation enthalpies in kJ/mol, machine-learned potential, ±2 kJ/mol)

CC(CO)c1ccc(F)cc1 + chlorine, ClCl -> CC(CO)c1ccc(F)c(Cl)c1 + hydrogen chloride, Cl; broken C-H in CC(CO)c1ccc(F)cc1 481.8, Cl-Cl in chlorine, ClCl 242.0; formed C-Cl in CC(CO)c1ccc(F)c(Cl)c1 404.7, H-Cl in hydrogen chloride, Cl 431.1; ΔH 723.8 - 835.8 = -112.0 kJ/mol

CC(CO)c1ccc([N+](=O)[O-])cc1 + hydrogen fluoride, F -> fluoromethane, CF + O=[N+]([O-])c1ccc(CCO)cc1; broken C-C in CC(CO)c1ccc([N+](=O)[O-])cc1 327.3, F-H in hydrogen fluoride, F 570.3; formed C-F in fluoromethane, CF 461.5, C-H in O=[N+]([O-])c1ccc(CCO)cc1 373.0; ΔH 897.6 - 834.5 = 63.1 kJ/mol

CC(CO)c1ccco1 + hydrogen, [H][H] -> 1-propanol, CCCO + furan, c1ccoc1; broken C-C in CC(CO)c1ccco1 468.9, H-H in hydrogen, [H][H] 435.4; formed C-H in 1-propanol, CCCO 414.1, C-H in furan, c1ccoc1 501.7; ΔH 904.3 - 915.8 = -11.5 kJ/mol

CCC(Br)CO + hydrogen sulfide, S -> OCC(Br)CS + methane, C; broken C-C in CCC(Br)CO 367.5, S-H in hydrogen sulfide, S 380.5; formed C-S in OCC(Br)CS 300.9, C-H in methane, C 438.0; ΔH 748.0 - 738.9 = 9.1 kJ/mol